## Heats of reaction, computed (isolated molecules, 298.15 K, ±2 kJ/mol)

{"reaction": "SC1CCCC(Cl)N1 + ClCl (chlorine) -> SC1CCCC(Cl)(Cl)N1 + Cl (hydrogen chloride)", "type": "chlorination of a saturated carbon", "heat_of_reaction_kj_per_mol": -116.4, "gibbs_energy_of_reaction_kj_per_mol": -113.0}
{"reaction": "SC1CCCC(Cl)N1 + ClCl (chlorine) -> SC1CCC(Cl)C(Cl)N1 + Cl (hydrogen chloride)", "type": "chlorination of a saturated carbon", "heat_of_reaction_kj_per_mol": -118.3, "gibbs_energy_of_reaction_kj_per_mol": -115.4}
{"reaction": "SC1CCCC(Cl)N1 + O (water) -> OC1CCCC(S)N1 + Cl (hydrogen chloride)", "type": "exchange of chlorine for hydroxyl", "heat_of_reaction_kj_per_mol": 22.4, "gibbs_energy_of_reaction_kj_per_mol": 26.1}
{"reaction": "SC1CCCC(Cl)N1 -> SC1CCC=CN1 + Cl (hydrogen chloride)", "type": "loss of hydrogen chloride", "heat_of_reaction_kj_per_mol": 64.5, "gibbs_energy_of_reaction_kj_per_mol": 18.8}
{"reaction": "C=CC=CC(=O)C#N + NO (hydroxylamine) -> C=CC=CC(C#N)=NO + O (water)", "type": "oxime formation", "heat_of_reaction_kj_per_mol": -61.1, "gibbs_energy_of_reaction_kj_per_mol": -54.4}
{"reaction": "C=CC=CC(=O)C#N + Cl (hydrogen chloride) -> C=CCC(Cl)C(=O)C#N", "type": "addition of hydrogen chloride to the C=C bond", "heat_of_reaction_kj_per_mol": -15.9, "gibbs_energy_of_reaction_kj_per_mol": 27.6}
{"reaction": "C=CC=CC(=O)C#N + [H][H] (hydrogen) -> C=CCCC(=O)C#N", "type": "hydrogenation of the C=C bond", "heat_of_reaction_kj_per_mol": -89.9, "gibbs_energy_of_reaction_kj_per_mol": -54.7}
{"reaction": "C=CC=CC(=O)C#N + BrBr (bromine) -> N#CC(=O)C=CC(Br)CBr", "type": "addition of bromine to the C=C bond", "heat_of_reaction_kj_per_mol": -94.7, "gibbs_energy_of_reaction_kj_per_mol": -47.7}
{"reaction": "C=CC=CC(=O)C#N + [H][H] (hydrogen) -> CCC=CC(=O)C#N", "type": "hydrogenation of the C=C bond", "heat_of_reaction_kj_per_mol": -112.6, "gibbs_energy_of_reaction_kj_per_mol": -76.8}
{"reaction": "C=CC=CC(=O)C#N + O (water) -> C=CC=CC(O)(O)C#N", "type": "hydration of the carbonyl group", "heat_of_reaction_kj_per_mol": -3.8, "gibbs_energy_of_reaction_kj_per_mol": 43.8}
{"reaction": "C=CC=CC(=O)C#N + C (methane) -> C=C (ethylene) + CC=CC(=O)C#N", "type": "exchange of groups with methane", "heat_of_reaction_kj_per_mol": 34.1, "gibbs_energy_of_reaction_kj_per_mol": 29.4}
{"reaction": "C=CC=CC(=O)C#N + O (water) -> C=CC=CC(=O)C(N)=O", "type": "addition of water to the C≡N bond", "heat_of_reaction_kj_per_mol": -98.4, "gibbs_energy_of_reaction_kj_per_mol": -51.0}
{"reaction": "CSCCC(CN)CS + ClCl (chlorine) -> NCC(CS)CCSCCl + Cl (hydrogen chloride)", "type": "chlorination of a saturated carbon", "heat_of_reaction_kj_per_mol": -117.3, "gibbs_energy_of_reaction_kj_per_mol": -112.0}
{"reaction": "CSCCC(CN)CS + C (methane) -> CC(CN)CS + CCSC", "type": "exchange of groups with methane", "heat_of_reaction_kj_per_mol": 8.6, "gibbs_energy_of_reaction_kj_per_mol": -1.7}
{"reaction": "CSCCC(CN)CS + ClCl (chlorine) -> CSC(Cl)CC(CN)CS + Cl (hydrogen chloride)", "type": "chlorination of a saturated carbon", "heat_of_reaction_kj_per_mol": -127.1, "gibbs_energy_of_reaction_kj_per_mol": -122.4}
{"reaction": "CSCCC(CN)CS + OO (hydrogen peroxide) -> CS(=O)CCC(CN)CS + O (water)", "type": "oxidation of the sulfur atom with hydrogen peroxide", "heat_of_reaction_kj_per_mol": -219.3, "gibbs_energy_of_reaction_kj_per_mol": -212.8}
{"reaction": "CSCCC(CN)CS + C (methane) -> CCN (ethylamine) + CSCCCCS", "type": "exchange of groups with methane", "heat_of_reaction_kj_per_mol": 16.7, "gibbs_energy_of_reaction_kj_per_mol": 6.7}
{"reaction": "C=NCOC + ClCl (chlorine) -> C=NCOCCl + Cl (hydrogen chloride)", "type": "chlorination of a saturated carbon", "heat_of_reaction_kj_per_mol": -132.5, "gibbs_energy_of_reaction_kj_per_mol": -130.9}
{"reaction": "C=NCOC + [H][H] (hydrogen) -> CNCOC", "type": "hydrogenation of the C=N bond", "heat_of_reaction_kj_per_mol": -107.7, "gibbs_energy_of_reaction_kj_per_mol": -72.8}
{"reaction": "C=NCOC + ClCl (chlorine) -> C=NC(Cl)OC + Cl (hydrogen chloride)", "type": "chlorination of a saturated carbon", "heat_of_reaction_kj_per_mol": -134.7, "gibbs_energy_of_reaction_kj_per_mol": -134.3}